Conformers, computed (isolated molecules, atoms numbered as in the SMILES, hydrogens last, ±0.1 kcal/mol)

C=C/C=C(/C(=O)[S@](C)=O)C(F)(F)F:

{"conformer": "1", "shape": "C1-C2-C3-C4 -179°; C3-C4-C5-O6 171°; C4-C5-S7-C8 116°; C3-C4-C10-F11 -113°", "energy_above_the_lowest_kcal_per_mol": 0.00}
{"conformer": "2", "shape": "C1-C2-C3-C4 179°; C3-C4-C5-O6 -160°; C4-C5-S7-C8 117°; C3-C4-C10-F11 -15°", "energy_above_the_lowest_kcal_per_mol": 0.05}
{"conformer": "3", "shape": "C1-C2-C3-C4 -179°; C3-C4-C5-O6 38°; C4-C5-S7-C8 136°; C3-C4-C10-F11 -169°", "energy_above_the_lowest_kcal_per_mol": 2.15}
{"conformer": "4", "shape": "C1-C2-C3-C4 -180°; C3-C4-C5-O6 -44°; C4-C5-S7-C8 119°; C3-C4-C10-F11 166°", "energy_above_the_lowest_kcal_per_mol": 2.46}

C=C/C=C(\C(=O)[S@](C)=O)C(F)(F)F:

{"conformer": "1", "shape": "C1-C2-C3-C4 179°; C3-C4-C5-O6 -129°; C4-C5-S7-C8 115°; C3-C4-C10-F11 -12°", "energy_above_the_lowest_kcal_per_mol": 0.00}
{"conformer": "2", "shape": "C1-C2-C3-C4 -176°; C3-C4-C5-O6 129°; C4-C5-S7-C8 136°; C3-C4-C10-F11 16°", "energy_above_the_lowest_kcal_per_mol": 0.99}
{"conformer": "3", "shape": "C1-C2-C3-C4 -178°; C3-C4-C5-O6 -48°; C4-C5-S7-C8 121°; C3-C4-C10-F11 45°", "energy_above_the_lowest_kcal_per_mol": 1.28}

C=C/C=C(/C(=O)[S@](C)=O)C(F)F:

{"conformer": "1", "shape": "C1-C2-C3-C4 -180°; C3-C4-C5-O6 178°; C4-C5-S7-C8 119°; C3-C4-C10-F11 58°", "energy_above_the_lowest_kcal_per_mol": 0.00}
{"conformer": "2", "shape": "C1-C2-C3-C4 179°; C3-C4-C5-O6 -37°; C4-C5-S7-C8 118°; C3-C4-C10-F11 26°", "energy_above_the_lowest_kcal_per_mol": 1.83}
{"conformer": "3", "shape": "C1-C2-C3-C4 -180°; C3-C4-C5-O6 33°; C4-C5-S7-C8 132°; C3-C4-C10-F11 -31°", "energy_above_the_lowest_kcal_per_mol": 1.99}

C=C/C=C(\C(=O)[S@](C)=O)C(F)F:

{"conformer": "1", "shape": "C1-C2-C3-C4 -179°; C3-C4-C5-O6 -39°; C4-C5-S7-C8 116°; C3-C4-C10-F11 135°", "energy_above_the_lowest_kcal_per_mol": 0.00}
{"conformer": "2", "shape": "C1-C2-C3-C4 180°; C3-C4-C5-O6 34°; C4-C5-S7-C8 130°; C3-C4-C10-F11 -139°", "energy_above_the_lowest_kcal_per_mol": 0.56}
{"conformer": "3", "shape": "C1-C2-C3-C4 177°; C3-C4-C5-O6 -132°; C4-C5-S7-C8 112°; C3-C4-C10-F11 -123°", "energy_above_the_lowest_kcal_per_mol": 2.50}

C=C/C=C(/C(=O)[S@](C)=O)[C@H]1CO1:

{"conformer": "1", "shape": "C1-C2-C3-C4 -179°; C3-C4-C5-O6 -176°; C4-C5-S7-C8 120°; C3-C4-C10-C11 -96°", "energy_above_the_lowest_kcal_per_mol": 0.00}
{"conformer": "2", "shape": "C1-C2-C3-C4 -178°; C3-C4-C5-O6 17°; C4-C5-S7-C8 148°; C3-C4-C10-C11 -115°", "energy_above_the_lowest_kcal_per_mol": 0.83}

C=C/C=C(\C(=O)[S@](C)=O)[C@H]1CO1:

{"conformer": "1", "shape": "C1-C2-C3-C4 -180°; C3-C4-C5-O6 -39°; C4-C5-S7-C8 108°; C3-C4-C10-C11 60°", "energy_above_the_lowest_kcal_per_mol": 0.00}
{"conformer": "2", "shape": "C1-C2-C3-C4 180°; C3-C4-C5-O6 -27°; C4-C5-S7-C8 120°; C3-C4-C10-C11 -64°", "energy_above_the_lowest_kcal_per_mol": 0.10}
{"conformer": "3", "shape": "C1-C2-C3-C4 -180°; C3-C4-C5-O6 23°; C4-C5-S7-C8 142°; C3-C4-C10-C11 -94°", "energy_above_the_lowest_kcal_per_mol": 0.30}
{"conformer": "4", "shape": "C1-C2-C3-C4 -180°; C3-C4-C5-O6 19°; C4-C5-S7-C8 147°; C3-C4-C10-C11 -97°", "energy_above_the_lowest_kcal_per_mol": 0.33}
{"conformer": "5", "shape": "C1-C2-C3-C4 178°; C3-C4-C5-O6 -136°; C4-C5-S7-C8 131°; C3-C4-C10-C11 -72°", "energy_above_the_lowest_kcal_per_mol": 1.08}